**Conformers of CP(C)[C@@H](O)[C@@H](O)CCF, computed (gas phase, atoms numbered as in the SMILES, hydrogens last, from a machine-learned potential, ±0.1 kcal/mol)**

| conformer | shape | relative energy (kcal/mol) |
| --- | --- | --- |
| 1 | C1-P2-C4-O5 -43°; P2-C4-O5-H18 83°; P2-C4-C6-O7 -70°; C4-C6-O7-H20 179°; C4-C6-C8-C9 163°; hydrogen bond O5-H···O7 2.21 Å | 0.00 |
| 2 | C1-P2-C4-O5 172°; P2-C4-O5-H18 58°; P2-C4-C6-O7 -175°; C4-C6-O7-H20 30°; C4-C6-C8-C9 -71°; hydrogen bond O7-H···O5 2.13 Å | 0.43 |
| 3 | C1-P2-C4-O5 -43°; P2-C4-O5-H18 -164°; P2-C4-C6-O7 52°; C4-C6-O7-H20 -41°; C4-C6-C8-C9 65° | 0.93 |
| 4 | C1-P2-C4-O5 60°; P2-C4-O5-H18 -164°; P2-C4-C6-O7 61°; C4-C6-O7-H20 -52°; C4-C6-C8-C9 179° | 1.47 |
| 5 | C1-P2-C4-O5 60°; P2-C4-O5-H18 -54°; P2-C4-C6-O7 -65°; C4-C6-O7-H20 -48°; C4-C6-C8-C9 73°; hydrogen bond O7-H···O5 2.26 Å | 2.25 |